Calculated vibrations (isolated molecules, harmonic)

O[C@@H](F)/C=C\S, C3H5FOS

Vibrational wavenumbers, cm⁻¹: 66, 142, 239, 317, 358, 395, 489, 582, 636, 702, 750, 952, 966, 978, 1072, 1164, 1211, 1286, 1368, 1387, 1481, 1668, 2719, 3040, 3190, 3211, 3844
Zero-point energy: 205 kJ/mol
Entropy at 298.15 K (vibrations below 60 cm^-1 counted as 60): 345.2 J/(mol K)
Rotational constants (GHz): 6.253, 1.611, 1.381

CC/C(C)=C/c1ccco1, C9H12O

Vibrational wavenumbers, cm⁻¹: 40, 72, 119, 134, 212, 223, 261, 313, 349, 381, 487, 558, 608, 679, 747, 767, 800, 809, 819, 877, 881, 901, 952, 985, 1031, 1033, 1040, 1097, 1115, 1116, 1164, 1199, 1255, 1275, 1286, 1360, 1380, 1411, 1412, 1433, 1486, 1494, 1503, 1508, 1515, 1536, 1615, 1704, 3022, 3025, 3040, 3080, 3091, 3117, 3119, 3121, 3166, 3261, 3281, 3290
Zero-point energy: 494 kJ/mol
Entropy at 298.15 K (vibrations below 60 cm^-1 counted as 60): 412.9 J/(mol K)
Rotational constants (GHz): 3.774, 0.651, 0.586

CC/C(C)=C\c1ccco1, C9H12O

Vibrational wavenumbers, cm⁻¹: 44, 79, 115, 170, 197, 218, 225, 326, 352, 370, 484, 571, 606, 687, 742, 764, 800, 804, 820, 870, 879, 901, 941, 986, 1028, 1033, 1048, 1097, 1103, 1111, 1184, 1200, 1252, 1301, 1308, 1341, 1390, 1410, 1416, 1428, 1486, 1492, 1501, 1507, 1515, 1534, 1603, 1714, 3022, 3038, 3043, 3080, 3106, 3122, 3123, 3131, 3158, 3257, 3268, 3291
Zero-point energy: 494 kJ/mol
Entropy at 298.15 K (vibrations below 60 cm^-1 counted as 60): 411.8 J/(mol K)
Rotational constants (GHz): 2.686, 0.860, 0.685